## Calculated conformers (gas phase, atoms numbered as in the SMILES, hydrogens last, from a machine-learned potential, ±0.4 kJ/mol)

### CO/C=N\C(=O)COc1ccccc1

conformer	shape	ΔE (kJ/mol)
1	C1-O2-C3-N4 0°; C3-N4-C5-O6 83°; N4-C5-C7-O8 43°; C5-C7-O8-C9 -176°; C7-O8-C9-C10 -2°	0.0
2	C1-O2-C3-N4 -161°; C3-N4-C5-O6 -82°; N4-C5-C7-O8 -34°; C5-C7-O8-C9 -73°; C7-O8-C9-C10 -6°	0.8
3	C1-O2-C3-N4 167°; C3-N4-C5-O6 92°; N4-C5-C7-O8 44°; C5-C7-O8-C9 78°; C7-O8-C9-C10 178°	1.6
4	C1-O2-C3-N4 -172°; C3-N4-C5-O6 -115°; N4-C5-C7-O8 3°; C5-C7-O8-C9 80°; C7-O8-C9-C10 172°	4.6

### CO/C=N/C(=O)CSC

conformer	shape	ΔE (kJ/mol)
1	C1-O2-C3-N4 2°; C3-N4-C5-O6 44°; N4-C5-C7-S8 85°; C5-C7-S8-C9 70°	0.0
2	C1-O2-C3-N4 2°; C3-N4-C5-O6 37°; N4-C5-C7-S8 65°; C5-C7-S8-C9 -91°	5.3

### CO/C=N\C(=O)CSC

conformer	shape	ΔE (kJ/mol)
1	C1-O2-C3-N4 0°; C3-N4-C5-O6 59°; N4-C5-C7-S8 94°; C5-C7-S8-C9 71°	0.0
2	C1-O2-C3-N4 177°; C3-N4-C5-O6 76°; N4-C5-C7-S8 74°; C5-C7-S8-C9 64°	3.1
3	C1-O2-C3-N4 -2°; C3-N4-C5-O6 -63°; N4-C5-C7-S8 -57°; C5-C7-S8-C9 89°	3.1
4	C1-O2-C3-N4 177°; C3-N4-C5-O6 -95°; N4-C5-C7-S8 81°; C5-C7-S8-C9 66°	10.7
5	C1-O2-C3-N4 -176°; C3-N4-C5-O6 104°; N4-C5-C7-S8 -56°; C5-C7-S8-C9 -55°	10.7

### CO/C=N/C(=O)Cc1ccc(C#N)cc1

conformer	shape	ΔE (kJ/mol)
1	C1-O2-C3-N4 1°; C3-N4-C5-O6 33°; N4-C5-C7-C8 61°; C5-C7-C8-C9 85°	0.0
2	C1-O2-C3-N4 -2°; C3-N4-C5-O6 -38°; N4-C5-C7-C8 -72°; C5-C7-C8-C9 -79°	0.0
3	C1-O2-C3-N4 -3°; C3-N4-C5-O6 -29°; N4-C5-C7-C8 74°; C5-C7-C8-C9 81°	1.1
4	C1-O2-C3-N4 -1°; C3-N4-C5-O6 -5°; N4-C5-C7-C8 71°; C5-C7-C8-C9 79°	2.1
5	C1-O2-C3-N4 -2°; C3-N4-C5-O6 -31°; N4-C5-C7-C8 -170°; C5-C7-C8-C9 121°	2.1

### CO/C=N\C(=O)Cc1ccc(C#N)cc1

conformer	shape	ΔE (kJ/mol)
1	C1-O2-C3-N4 1°; C3-N4-C5-O6 61°; N4-C5-C7-C8 77°; C5-C7-C8-C9 91°	0.0
2	C1-O2-C3-N4 -171°; C3-N4-C5-O6 -87°; N4-C5-C7-C8 -63°; C5-C7-C8-C9 95°	1.3

### CO/C=N/C(=O)Cc1ccc(Cl)cc1

conformer	shape	ΔE (kJ/mol)
1	C1-O2-C3-N4 2°; C3-N4-C5-O6 39°; N4-C5-C7-C8 68°; C5-C7-C8-C9 77°	0.0
2	C1-O2-C3-N4 2°; C3-N4-C5-O6 39°; N4-C5-C7-C8 68°; C5-C7-C8-C9 -93°	0.0
3	C1-O2-C3-N4 1°; C3-N4-C5-O6 35°; N4-C5-C7-C8 64°; C5-C7-C8-C9 85°	0.1
4	C1-O2-C3-N4 -2°; C3-N4-C5-O6 -39°; N4-C5-C7-C8 -72°; C5-C7-C8-C9 95°	0.1
5	C1-O2-C3-N4 -2°; C3-N4-C5-O6 -34°; N4-C5-C7-C8 -175°; C5-C7-C8-C9 -64°	3.1